**Electron affinities of radicals, calculated (gas phase, 298.15 K, ±0.5 kcal/mol)**

| radical | anion | electron affinity (kcal/mol) |
| --- | --- | --- |
| C1CCC2CCCC[N]C2CC1 | C1CCC2CCCC[N-]C2CC1 | 20.6 |